Calculated electron affinities of radicals (isolated molecules, 298.15 K, ±0.5 kcal/mol):

radical              anion                 electron affinity (kcal/mol)
CC(C)(CN)C[S]        CC(C)(CN)C[S-]        50.8
CC(C)(C[O])C(F)(F)F  CC(C)(C[O-])C(F)(F)F  53.2
CC(C)([CH]C(=O)O)CO  CC(C)([CH-]C(=O)O)CO  52.4
CC(C)(CO)CC([O])=O   CC(C)(CO)CC(=O)[O-]   89.1
CC(C)([CH]C(N)=O)CO  CC(C)([CH-]C(N)=O)CO  47.8
CC(C)(CO)CC([NH])=O  CC(C)(CO)CC([NH-])=O  77.2